**Geometry and vibrations (calculated, isolated molecules, Å, at the energy minimum)**

CC(=O)OCOC(=O)CS(C)(=O)=O, C6H10O6S

Frequencies (harmonic, cm-1): 57, 58, 81, 95, 101, 117, 127, 177, 204, 223, 252, 292, 347, 354, 378, 424, 464, 492, 529, 602, 618, 684, 726, 741, 811, 842, 857, 927, 986, 991, 1016, 1045, 1076, 1102, 1140, 1176, 1187, 1247, 1262, 1294, 1338, 1362, 1381, 1409, 1438, 1452, 1460, 1467, 1480, 1488, 1500, 1812, 1832, 3063, 3067, 3091, 3125, 3147, 3164, 3167, 3184, 3190, 3200
Zero-point energy: 454.1 kJ/mol
Entropy at 298.15 K (vibrations below 60 cm^-1 counted as 60): 495.3 J/(mol K)
Rotational constants (GHz): 1.026, 0.598, 0.476

23
CC(=O)OCOC(=O)CS(C)(=O)=O
H 1.170 2.028 1.568
C -1.901 0.751 -1.220
O -0.382 -1.371 -1.097
H 2.194 -1.730 -0.660
O 1.963 0.837 0.081
C -1.903 -1.023 0.983
C 2.731 -1.379 0.220
H -1.090 -0.472 1.447
C 1.108 1.870 0.498
O -2.839 -1.658 -1.353
H -1.848 -2.078 1.243
O -0.240 1.505 0.250
H -2.190 0.739 -2.267
O 0.013 2.011 -1.940
H -2.879 -0.623 1.245
O 1.275 -0.368 1.854
H -2.699 1.175 -0.614
H 1.383 2.741 -0.084
S -1.723 -0.979 -0.768
H 2.852 -2.192 0.926
C 1.917 -0.294 0.841
C -0.609 1.504 -1.054
H 3.696 -0.994 -0.099

CC(=O)OCOC(=O)C[SiH3], C5H10O4Si

Frequencies (harmonic, cm-1): 28, 36, 58, 60, 90, 106, 122, 190, 225, 354, 361, 461, 517, 536, 564, 608, 632, 680, 730, 820, 843, 856, 905, 936, 963, 970, 1009, 1057, 1073, 1085, 1127, 1178, 1194, 1245, 1289, 1348, 1409, 1449, 1460, 1480, 1487, 1495, 1806, 1822, 2262, 2268, 2275, 3066, 3079, 3128, 3142, 3147, 3184, 3202
Zero-point energy: 391.3 kJ/mol
Entropy at 298.15 K (vibrations below 60 cm^-1 counted as 60): 467.1 J/(mol K)
Rotational constants (GHz): 1.623, 0.675, 0.569

20
CC(=O)OCOC(=O)C[SiH3]
C -0.276 0.462 1.872
C -1.892 -1.690 -0.588
H 3.251 1.773 0.777
H -0.127 -0.285 2.642
H 0.199 -2.517 -2.185
O 0.998 0.705 1.315
O -0.367 -2.107 1.221
O -1.155 -0.017 0.877
H -1.773 -1.727 -3.324
C 1.128 1.884 0.645
C 2.489 1.986 0.031
H 2.578 1.238 -0.754
H -2.748 -1.022 -0.652
Si -0.880 -1.515 -2.171
C -1.061 -1.348 0.601
O 0.254 2.703 0.572
H -2.228 -2.722 -0.499
H 2.624 2.978 -0.385
H -0.714 1.383 2.238
H -0.299 -0.161 -2.233